One bond to hydrogen stretched or pressed, calculated positions (Å) and forces (kJ/mol/Å, ±0.9). Atoms in the order of the SMILES, hydrogens last

| molecule | bond | relaxed length (Å) | length (Å) | force on H, away from its neighbour (kJ/mol/Å) | energy above the relaxed shape (kJ/mol) |
| --- | --- | --- | --- | --- | --- |
| C=C[C@@H]1C=C1c1ccc(F)cc1 | C2–H15 | 1.085 | 0.998 | 371.4 | 15.0 |

# C=C[C@@H]1C=C1c1ccc(F)cc1

atom x y z Fx Fy Fz
C1 -2.127 -0.299 3.238 -10.1 4.9 -3.5
C2 -1.387 -0.868 2.285 -301.0 161.8 -88.7
C3 -1.742 -0.866 0.849 -8.4 3.5 0.8
C4 -1.307 -1.999 -0.054 0.3 1.2 1.7
C5 -0.661 -0.883 -0.201 -1.1 -0.6 1.8
C6 0.359 -0.061 -0.803 1.1 -0.3 -2.5
C7 1.157 -0.549 -1.844 0.9 0.0 -0.5
C8 2.136 0.249 -2.415 -0.7 -1.6 -0.5
C9 2.304 1.536 -1.932 2.7 1.1 0.0
F10 3.252 2.311 -2.483 -1.7 -0.7 0.8
C11 1.536 2.052 -0.904 1.1 3.1 -2.0
C12 0.557 1.242 -0.343 -0.9 -0.5 2.5
H13 -3.056 0.201 2.998 0.6 0.6 2.2
H14 -1.826 -0.323 4.275 0.7 -0.4 0.5
H15 -0.534 -1.328 2.523 317.2 -171.2 89.4
H16 -2.675 -0.353 0.621 0.3 -0.2 -2.2
H17 -1.473 -3.028 -0.311 0.2 -0.3 -0.7
H18 1.005 -1.558 -2.203 0.1 0.7 0.5
H19 2.763 -0.106 -3.219 -0.3 0.4 0.1
H20 1.706 3.062 -0.562 -0.4 -2.0 0.0
H21 -0.059 1.612 0.465 -0.3 0.5 0.0